## Conformers (calculated, isolated molecules, atoms numbered as in the SMILES, hydrogens last, machine-learned potential, ±0.004 eV)

### CC(C)(C)/C=C/c1cccs1

| conformer | shape | ΔE (eV) |
| --- | --- | --- |
| 1 | C1-C2-C5-C6 -1°; C5-C6-C7-C8 180° | 0.000 |
| 2 | C1-C2-C5-C6 0°; C5-C6-C7-C8 0° | 0.051 |

### CCc1cc(SC)ccc1/C=N\O

| conformer | shape | ΔE (eV) |
| --- | --- | --- |
| 1 | C1-C2-C3-C4 -103°; C4-C5-S6-C7 179°; C9-C10-C11-N12 25°; C11-N12-O13-H26 177° | 0.000 |
| 2 | C1-C2-C3-C4 95°; C4-C5-S6-C7 178°; C9-C10-C11-N12 17°; C11-N12-O13-H26 178° | 0.009 |

### CCC(=O)C(=O)CCN

| conformer | shape | ΔE (eV) |
| --- | --- | --- |
| 1 | C1-C2-C3-O4 0°; C2-C3-C5-O6 22°; C3-C5-C7-C8 90°; C5-C7-C8-N9 -52°; C7-C8-N9-H19 177° | 0.000 |
| 2 | C1-C2-C3-O4 -1°; C2-C3-C5-O6 5°; C3-C5-C7-C8 178°; C5-C7-C8-N9 -66°; C7-C8-N9-H19 -168° | 0.001 |
| 3 | C1-C2-C3-O4 104°; C2-C3-C5-O6 -12°; C3-C5-C7-C8 -178°; C5-C7-C8-N9 65°; C7-C8-N9-H19 -77° | 0.038 |
| 4 | C1-C2-C3-O4 -97°; C2-C3-C5-O6 -1°; C3-C5-C7-C8 -179°; C5-C7-C8-N9 66°; C7-C8-N9-H19 -76° | 0.043 |